Torsional energies (calculated, gas phase, the rest relaxed at each angle, atoms numbered as in the SMILES, hydrogens last, ±0.1 kcal/mol):

O/C=C/c1ccco1:

| C2-C3-C4-C5 angle (degrees) | relative energy (kcal/mol) |
| --- | --- |
| -150 | 1.0 |
| -120 | 3.5 |
| -90 | 3.9 |
| -60 | 2.3 |
| -30 | 1.3 |
| 0 | 1.4 |
| 30 | 1.3 |
| 60 | 2.3 |
| 90 | 3.9 |
| 120 | 3.5 |
| 150 | 1.0 |
| 180 | 0.0 |

COc1c[nH]c(=O)nc1N:

| C1-O2-C3-C4 angle (degrees) | relative energy (kcal/mol) |
| --- | --- |
| -150 | 7.3 |
| -120 | 2.7 |
| -90 | 1.4 |
| -60 | 2.0 |
| -30 | 1.0 |
| 0 | 0.0 |
| 30 | 1.0 |
| 60 | 2.0 |
| 90 | 1.4 |
| 120 | 2.7 |
| 150 | 7.3 |
| 180 | 10.2 |

SC1=C[C@@H]1CCl:

| C3-C4-C5-Cl6 angle (degrees) | relative energy (kcal/mol) |
| --- | --- |
| -150 | 0.1 |
| -120 | 0.7 |
| -90 | 2.7 |
| -60 | 2.5 |
| -30 | 1.7 |
| 0 | 2.5 |
| 30 | 3.0 |
| 60 | 1.7 |
| 90 | 1.0 |
| 120 | 2.3 |
| 150 | 3.4 |
| 180 | 1.8 |